Reaction enthalpies from bond strengths, computed (gas phase, 298.15 K, bond dissociation enthalpies in kJ/mol, ±3 kJ/mol)

C=CC(SC=CS(C)(=O)=O)C(=O)OC + OO -> COO + C=CC(SC=CS(C)(=O)=O)C(=O)O; broken O-C in C=CC(SC=CS(C)(=O)=O)C(=O)OC 421, O-O in OO 210; formed O-O in COO 184, C-O in C=CC(SC=CS(C)(=O)=O)C(=O)O 455; ΔH 631 - 639 = -8 kJ/mol

C=CC(SC=CS(C)(=O)=O)S(C)=O + N -> C=CN + CS(=O)CSC=CS(C)(=O)=O; broken C-C in C=CC(SC=CS(C)(=O)=O)S(C)=O 392, N-H in N 449; formed C-N in C=CN 427, C-H in CS(=O)CSC=CS(C)(=O)=O 389; ΔH 841 - 816 = 25 kJ/mol

C=CC(SC=CSC)c1ccc(C)cc1 + ClCl -> C=CC(SC=CSC)c1ccc(C)c(Cl)c1 + Cl; broken C-H in C=CC(SC=CSC)c1ccc(C)cc1 470, Cl-Cl in ClCl 242; formed C-Cl in C=CC(SC=CSC)c1ccc(C)c(Cl)c1 407, H-Cl in Cl 431; ΔH 712 - 838 = -126 kJ/mol